Calculated conformers of O=C(O)[C@H]1C[C@H]2CCCCC[C@]2(C(=O)C[C@@H]2CC[C@H]3CCN[C@@H]32)N1 (gas phase, atoms numbered as in the SMILES, hydrogens last, ±0.4 kJ/mol)

conformer: shape, energy above the lowest (kJ/mol)
- 1: O1-C2-O3-H25 -2°; O1-C2-C4-C5 -24°; C11-C12-C13-O14 62°; C12-C13-C15-C16 -168°; C13-C15-C16-C17 -173°, 0.00
- 2: O1-C2-O3-H25 -180°; O1-C2-C4-C5 65°; C11-C12-C13-O14 7°; C12-C13-C15-C16 155°; C13-C15-C16-C17 -68°; hydrogen bond O3-H···N24 1.92 Å, 8.38
- 3: O1-C2-O3-H25 1°; O1-C2-C4-C5 -93°; C11-C12-C13-O14 3°; C12-C13-C15-C16 180°; C13-C15-C16-C17 -171°, 10.01